# Calculated bonds broken and formed (gas phase, 298.15 K, bond dissociation enthalpies in kcal/mol, machine-learned potential, ±0.5 kcal/mol)

CC1C=C(C#N)C1 + hydrogen bromide, Br → CC1C=C(Br)C1 + hydrogen cyanide, C#N: ΔH 11.5 kcal/mol
  broken: C-C in CC1C=C(C#N)C1 134.3, Br-H in hydrogen bromide, Br 87.2
  formed: C-Br in CC1C=C(Br)C1 83.7, C-H in hydrogen cyanide, C#N 126.3

CC1C=CC1 + bromine, BrBr → BrCC1C=CC1 + hydrogen bromide, Br: ΔH -11.7 kcal/mol
  broken: C-H in CC1C=CC1 100.8, Br-Br in bromine, BrBr 46.0
  formed: C-Br in BrCC1C=CC1 71.3, H-Br in hydrogen bromide, Br 87.2

CCC1=CC(CC#N)C1 + chloromethane, CCl → methane, C + N#CCC1C=C(CCCl)C1: ΔH -4.3 kcal/mol
  broken: H-C in CCC1=CC(CC#N)C1 101.7, C-Cl in chloromethane, CCl 83.6
  formed: H-C in methane, C 104.7, C-Cl in N#CCC1C=C(CCCl)C1 84.9